Computed conformers (gas phase, atoms numbered as in the SMILES, hydrogens last, from a machine-learned potential, ±0.4 kJ/mol):

O=[N+]([O-])c1ccc(C=C=CC(F)(F)F)cc1

conformer: shape | relative energy (kJ/mol)
1: O1-N2-C4-C5 0°; C6-C7-C8-C9 4°; C9-C10-C11-F12 -121° | 0.0
2: O1-N2-C4-C5 0°; C6-C7-C8-C9 175°; C9-C10-C11-F12 -59° | 5.4

COC(=O)[C@H]1CCOC[C@H]1S(=O)(=O)Nc1ccc2nnoc2n1

1: C1-O2-C3-O4 6°; O2-C3-C5-C6 -46°; C9-C10-S11-O12 59°; C10-S11-N14-C15 65°; S11-N14-C15-C16 52°; C3 on C5 axial; S11 on C10 equatorial; hydrogen bond N14-H···O4 2.11 Å | 0.0
2: C1-O2-C3-O4 -6°; O2-C3-C5-C6 137°; C9-C10-S11-O12 52°; C10-S11-N14-C15 -58°; S11-N14-C15-C16 -35°; C3 on C5 axial; S11 on C10 equatorial | 6.5
3: C1-O2-C3-O4 -7°; O2-C3-C5-C6 135°; C9-C10-S11-O12 54°; C10-S11-N14-C15 -59°; S11-N14-C15-C16 -34°; C3 on C5 axial; S11 on C10 equatorial | 6.5
4: C1-O2-C3-O4 5°; O2-C3-C5-C6 3°; C9-C10-S11-O12 30°; C10-S11-N14-C15 -71°; S11-N14-C15-C16 2°; C3 on C5 equatorial; S11 on C10 axial | 8.9
5: C1-O2-C3-O4 -7°; O2-C3-C5-C6 174°; C9-C10-S11-O12 176°; C10-S11-N14-C15 170°; S11-N14-C15-C16 -27°; C3 on C5 equatorial; S11 on C10 axial; hydrogen bond N14-H···O8 2.04 Å | 9.3

COC(=O)[C@H]1CCOC[C@@H]1S(=O)(=O)Nc1ccc2nnoc2n1

1: C1-O2-C3-O4 1°; O2-C3-C5-C6 110°; C9-C10-S11-O12 58°; C10-S11-N14-C15 -71°; S11-N14-C15-C16 -166°; C3 on C5 equatorial; S11 on C10 equatorial | 0.0
2: C1-O2-C3-O4 -4°; O2-C3-C5-C6 109°; C9-C10-S11-O12 -43°; C10-S11-N14-C15 -74°; S11-N14-C15-C16 -38°; C3 on C5 equatorial; S11 on C10 equatorial | 0.4
3: C1-O2-C3-O4 8°; O2-C3-C5-C6 -78°; C9-C10-S11-O12 -38°; C10-S11-N14-C15 81°; S11-N14-C15-C16 150°; C3 on C5 equatorial; S11 on C10 equatorial | 4.2
4: C1-O2-C3-O4 -5°; O2-C3-C5-C6 117°; C9-C10-S11-O12 -48°; C10-S11-N14-C15 81°; S11-N14-C15-C16 145°; C3 on C5 equatorial; S11 on C10 equatorial | 5.4
5: C1-O2-C3-O4 0°; O2-C3-C5-C6 86°; C9-C10-S11-O12 49°; C10-S11-N14-C15 -88°; S11-N14-C15-C16 -49°; hydrogen bond N14-H···O8 2.24 Å | 8.6

C[C@H](Cc1ccc(F)cc1)N=O

1: C1-C2-C3-C4 66°; C2-C3-C4-C5 -102°; C1-C2-N11-O12 -124° | 0.0
2: C1-C2-C3-C4 176°; C2-C3-C4-C5 -87°; C1-C2-N11-O12 -115° | 0.2
3: C1-C2-C3-C4 -55°; C2-C3-C4-C5 -81°; C1-C2-N11-O12 -1° | 0.6
4: C1-C2-C3-C4 66°; C2-C3-C4-C5 -103°; C1-C2-N11-O12 119° | 0.8
5: C1-C2-C3-C4 -47°; C2-C3-C4-C5 -79°; C1-C2-N11-O12 -102° | 4.3

C(=C/N1CC[C@H]2C[C@H]21)/c1ccc2nccnc2c1

1: C1-C2-N3-C4 44°; C2-C1-C9-C10 -153° | 0.0
2: C1-C2-N3-C4 48°; C2-C1-C9-C10 33° | 0.9
3: C1-C2-N3-C4 174°; C2-C1-C9-C10 -152° | 6.0

CSCC[C@H](C)F

1: C1-S2-C3-C4 74°; S2-C3-C4-C5 69°; C3-C4-C5-C6 -179° | 0.0
2: C1-S2-C3-C4 -98°; S2-C3-C4-C5 61°; C3-C4-C5-C6 178° | 1.0
3: C1-S2-C3-C4 73°; S2-C3-C4-C5 178°; C3-C4-C5-C6 -179° | 1.5
4: C1-S2-C3-C4 -178°; S2-C3-C4-C5 70°; C3-C4-C5-C6 180° | 1.7
5: C1-S2-C3-C4 177°; S2-C3-C4-C5 177°; C3-C4-C5-C6 179° | 2.1